Calculated enthalpies of isomers (gas phase, 298.15 K, machine-learned potential, ±1.5 kJ/mol):

**C7H14O**

{"isomer": "CO[C@@H]1C[C@H]1C(C)C", "enthalpy_above_the_lowest_of_these_kj_per_mol": 42}
{"isomer": "CC(C)(C)[C@@H]1CCO1", "enthalpy_above_the_lowest_of_these_kj_per_mol": 0}

**C16H25N3O2S**

{"isomer": "c1csc(NC[C@@H]2COC[C@@]34OCCCN[C@H]3CNC[C@H]24)c1", "enthalpy_above_the_lowest_of_these_kj_per_mol": 49}
{"isomer": "c1csc(NC[C@@H]2COC[C@@]34OCCCN[C@@H]3CNC[C@H]24)c1", "enthalpy_above_the_lowest_of_these_kj_per_mol": 27}
{"isomer": "c1csc(NC[C@@H]2COC[C@@]34OCCCN[C@@H]3CNC[C@@H]24)c1", "enthalpy_above_the_lowest_of_these_kj_per_mol": 3}
{"isomer": "c1csc(NC[C@@H]2COC[C@@]34OCCCN[C@H]3CNC[C@@H]24)c1", "enthalpy_above_the_lowest_of_these_kj_per_mol": 0}

**C7H11N5OS**

{"isomer": "CN(C)c1nc(CS)nn1C#CNO", "enthalpy_above_the_lowest_of_these_kj_per_mol": 421}
{"isomer": "C=CN[C@@H](C(=O)NC)c1snnc1N", "enthalpy_above_the_lowest_of_these_kj_per_mol": 78}
{"isomer": "O=C(Nc1nnns1)NC1CCCC1", "enthalpy_above_the_lowest_of_these_kj_per_mol": 27}
{"isomer": "O=C(Nc1cnns1)N[C@@H]1CCCN1", "enthalpy_above_the_lowest_of_these_kj_per_mol": 19}
{"isomer": "Nc1n[nH]cc1NC(=O)[C@@H]1CNCS1", "enthalpy_above_the_lowest_of_these_kj_per_mol": 0}